Calculated tautomeric equilibria (gas phase, 298.15 K, ±0.4 kcal/mol)

{"tautomer_a": "C=C(O)N1CCC(Br)C1", "tautomer_b": "CC(=O)N1CCC(Br)C1", "delta_h_a_to_b_kcal_per_mol": -24.2, "delta_g_a_to_b_kcal_per_mol": -24.5}
{"tautomer_a": "COC1=CN=CC(=S)C1", "tautomer_b": "COc1cncc(S)c1", "delta_h_a_to_b_kcal_per_mol": -24.0, "delta_g_a_to_b_kcal_per_mol": -24.2}
{"tautomer_a": "OCC=CC(O)=CCO", "tautomer_b": "O=C(C=CCO)CCO", "delta_h_a_to_b_kcal_per_mol": -9.5, "delta_g_a_to_b_kcal_per_mol": -9.4}
{"tautomer_a": "CS(=O)(=O)c1cc(Br)[nH]n1", "tautomer_b": "CS(=O)(=O)c1cc(Br)n[nH]1", "delta_h_a_to_b_kcal_per_mol": -1.6, "delta_g_a_to_b_kcal_per_mol": -1.5}